Isomers, computed (isolated molecules, 298.15 K, from a machine-learned potential, ±0.2 kcal/mol)

**C10H13OP**

isomer: relative enthalpy (kcal/mol)
CP(C)[C@H]1O[C@@H]1c1ccccc1: 0.0
CP(C)[C@H]1O[C@H]1c1ccccc1: 1.5

**C6H8F3NO**

C=C[C@]1(N)C[C@@H]1OC(F)(F)F: 0.0
C=C[C@]1(N)C[C@H]1OC(F)(F)F: 2.3

**C5H13N3O**

CN[C@H]1CC(N)(N)CO1: 0.0
CN[C@H]1CNCO[C@H]1N: 5.1
CO[C@H]1CCN[C@@H]1NN: 29.4
NN[C@@H]1C[C@@](N)(CO)C1: 31.5
NN[C@H]1C[C@H]1NCCO: 45.0

**C11H8FNO2**

C#CCC(=O)O/N=C/c1ccc(F)cc1: 0.0
C#CCC(=O)O/N=C\c1ccc(F)cc1: 1.9